## Conformers (calculated, gas phase, atoms numbered as in the SMILES, hydrogens last, ±0.004 eV)

### N[C@@H]1C=CCC[C@H]1C1CC1

| conformer | shape | energy above the lowest (eV) |
| --- | --- | --- |
| 1 | H11-N1-C2-C3 61°; C6-C7-C8-C9 -148° | 0.000 |
| 2 | H11-N1-C2-C3 63°; C6-C7-C8-C9 -150° | 0.035 |
| 3 | H11-N1-C2-C3 50°; C6-C7-C8-C9 -151° | 0.042 |
| 4 | H11-N1-C2-C3 -61°; C6-C7-C8-C9 -79° | 0.058 |
| 5 | H11-N1-C2-C3 -65°; C6-C7-C8-C9 -41° | 0.069 |

### N[C@@H]1C=CCC[C@@H]1[C@H]1CO1

| conformer | shape | energy above the lowest (eV) |
| --- | --- | --- |
| 1 | H11-N1-C2-C3 -172°; C6-C7-C8-C9 104° | 0.000 |
| 2 | H11-N1-C2-C3 63°; C6-C7-C8-C9 84° | 0.013 |
| 3 | H11-N1-C2-C3 -180°; C6-C7-C8-C9 -22° | 0.028 |
| 4 | H11-N1-C2-C3 44°; C6-C7-C8-C9 -149°; hydrogen bond N1-H···O10 2.11 Å | 0.059 |
| 5 | H11-N1-C2-C3 -48°; C6-C7-C8-C9 86° | 0.070 |

### N[C@@H]1C=CCC[C@H]1[C@H]1CO1

| conformer | shape | energy above the lowest (eV) |
| --- | --- | --- |
| 1 | H11-N1-C2-C3 53°; C6-C7-C8-C9 -142° | 0.000 |
| 2 | H11-N1-C2-C3 61°; C6-C7-C8-C9 78°; hydrogen bond N1-H···O10 2.22 Å | 0.009 |
| 3 | H11-N1-C2-C3 50°; C6-C7-C8-C9 -27° | 0.028 |
| 4 | H11-N1-C2-C3 -54°; C6-C7-C8-C9 79°; hydrogen bond N1-H···O10 2.21 Å | 0.031 |
| 5 | H11-N1-C2-C3 -161°; C6-C7-C8-C9 -9° | 0.076 |

### N[C@@H]1C=CCC[C@@H]1Cc1ccccc1

| conformer | shape | energy above the lowest (eV) |
| --- | --- | --- |
| 1 | H15-N1-C2-C3 45°; C6-C7-C8-C9 174°; C7-C8-C9-C10 99° | 0.000 |
| 2 | H15-N1-C2-C3 67°; C6-C7-C8-C9 179°; C7-C8-C9-C10 118° | 0.016 |
| 3 | H15-N1-C2-C3 -67°; C6-C7-C8-C9 59°; C7-C8-C9-C10 66° | 0.043 |
| 4 | H15-N1-C2-C3 61°; C6-C7-C8-C9 58°; C7-C8-C9-C10 67° | 0.049 |
| 5 | H15-N1-C2-C3 -172°; C6-C7-C8-C9 60°; C7-C8-C9-C10 68° | 0.075 |

### N[C@@H]1C=CCC[C@H]1Cc1ccccc1

| conformer | shape | energy above the lowest (eV) |
| --- | --- | --- |
| 1 | H15-N1-C2-C3 51°; C6-C7-C8-C9 -66°; C7-C8-C9-C10 106° | 0.000 |
| 2 | H15-N1-C2-C3 56°; C6-C7-C8-C9 63°; C7-C8-C9-C10 91° | 0.008 |
| 3 | H15-N1-C2-C3 179°; C6-C7-C8-C9 -61°; C7-C8-C9-C10 108° | 0.044 |
| 4 | H15-N1-C2-C3 62°; C6-C7-C8-C9 -171°; C7-C8-C9-C10 66° | 0.048 |
| 5 | H15-N1-C2-C3 65°; C6-C7-C8-C9 61°; C7-C8-C9-C10 91° | 0.048 |

### N[C@@H]1C=CCC[C@@H]1Oc1ccccc1

| conformer | shape | energy above the lowest (eV) |
| --- | --- | --- |
| 1 | H15-N1-C2-C3 176°; C6-C7-O8-C9 76°; C7-O8-C9-C10 -176° | 0.000 |
| 2 | H15-N1-C2-C3 71°; C6-C7-O8-C9 75°; C7-O8-C9-C10 8° | 0.014 |
| 3 | H15-N1-C2-C3 -53°; C6-C7-O8-C9 78°; C7-O8-C9-C10 -179° | 0.042 |
| 4 | H15-N1-C2-C3 -58°; C6-C7-O8-C9 120°; C7-O8-C9-C10 -142° | 0.056 |